Reaction thermochemistry (calculated, isolated molecules, 298.15 K, machine-learned potential, ±3 kJ/mol)

| reaction | type | reaction enthalpy (kJ/mol) | ΔG (kJ/mol) |
| --- | --- | --- | --- |
| C1CCC2SCNC2C1 + chlorine, ClCl ⇌ ClC1CCC2SCNC2C1 + hydrogen chloride, Cl | chlorination of a saturated carbon | -130.8 | -128.7 |
| C1CCC2SCNC2C1 + hydrogen peroxide, OO ⇌ O=S1CNC2CCCCC21 + water, O | oxidation of the sulfur atom with hydrogen peroxide | -210.1 | -204.7 |
| C1CCC2SCNC2C1 + chlorine, ClCl ⇌ ClC1NC2CCCCC2S1 + hydrogen chloride, Cl | chlorination of a saturated carbon | -129.2 | -126.7 |
| C1CCC2SCOC2C1 + hydrogen peroxide, OO ⇌ O=S1COC2CCCCC21 + water, O | oxidation of the sulfur atom with hydrogen peroxide | -212.6 | -207.1 |
| C1CCC2SCOC2C1 + chlorine, ClCl ⇌ ClC1CCC2OCSC2C1 + hydrogen chloride, Cl | chlorination of a saturated carbon | -134.7 | -131.9 |
| C1CCC2SCOC2C1 + chlorine, ClCl ⇌ ClC12CCCCC1SCO2 + hydrogen chloride, Cl | chlorination of a saturated carbon | -143.3 | -139.4 |
| C1CCCC2CC2CC1 + hydrogen, [H][H] ⇌ CC1CCCCCCC1 | opening of the three-membered ring with hydrogen | -127.5 | -94.3 |
| C1CCCC2CC2CC1 + chlorine, ClCl ⇌ ClC1CCCC2CC2CC1 + hydrogen chloride, Cl | chlorination of a saturated carbon | -132.1 | -130.2 |
| C1CCCC2CC2CC1 + hydrogen, [H][H] ⇌ C1CCCCCCCC1 | opening of the three-membered ring with hydrogen | -107.5 | -72.6 |
| C1CCCC2CC2CC1 + chlorine, ClCl ⇌ ClC12CCCCCCC1C2 + hydrogen chloride, Cl | chlorination of a saturated carbon | -133.3 | -130.4 |
| C1CCCC2NC2CC1 + chlorine, ClCl ⇌ ClC1CCCCC2NC2C1 + hydrogen chloride, Cl | chlorination of a saturated carbon | -126.5 | -123.4 |
| C1CCCC2NC2CC1 + chlorine, ClCl ⇌ ClC1CCCC2NC2CC1 + hydrogen chloride, Cl | chlorination of a saturated carbon | -127.2 | -125.0 |